# Bond dissociation enthalpies, calculated (gas phase, 298.15 K, some bonds left out, ±0.02 eV)

## COC(=O)CCCCCC=O

bond	radicals formed	bond dissociation enthalpy (eV)
C-O	C[O] (methoxy radical) + O=[C]CCCCCC=O	4.350
C-H	[CH2]OC(=O)CCCCCC=O + [H] (hydrogen atom)	4.305
C-H	COC(=O)CCC[CH]CC=O + [H] (hydrogen atom)	4.297
C-H	COC(=O)C[CH]CCCC=O + [H] (hydrogen atom)	4.252
C-H	COC(=O)CC[CH]CCC=O + [H] (hydrogen atom)	4.202
C-H	COC(=O)[CH]CCCCC=O + [H] (hydrogen atom)	4.100
C-C	CO[C]=O + [CH2]CCCCC=O	4.081
C-H	COC(=O)CCCC[CH]C=O + [H] (hydrogen atom)	3.941
C-C	[CH2]CC(=O)OC + [CH2]CCC=O	3.875
C-C	[CH2]CCC(=O)OC + [CH2]CC=O	3.874
C-H	COC(=O)CCCCC[C]=O + [H] (hydrogen atom)	3.863
C-O	[CH3] (methyl radical) + [O]C(=O)CCCCCC=O	3.796
C-C	[CH2]C(=O)OC + [CH2]CCCC=O	3.738
C-C	[CH2]CCCCC(=O)OC + [CH]=O (formyl radical)	3.634
C-C	[CH2]CCCC(=O)OC + [CH2]C=O	3.584

## COc1cccc2ccc(-c3ccccc3)cc12

bond	radicals formed	bond dissociation enthalpy (eV)
C-C	COc1cccc2cc[c]cc12 + [c]1ccccc1 (phenyl radical)	5.131
C-H	COc1cc[c]c2ccc(-c3ccccc3)cc12 + [H] (hydrogen atom)	4.940
C-H	COc1cccc2ccc(-c3ccccc3)[c]c12 + [H] (hydrogen atom)	4.925
C-H	COc1cccc2[c]cc(-c3ccccc3)cc12 + [H] (hydrogen atom)	4.903
C-H	COc1cccc2ccc(-c3cc[c]cc3)cc12 + [H] (hydrogen atom)	4.896
C-H	COc1[c]ccc2ccc(-c3ccccc3)cc12 + [H] (hydrogen atom)	4.891
C-H	COc1c[c]cc2ccc(-c3ccccc3)cc12 + [H] (hydrogen atom)	4.879
C-H	COc1cccc2ccc(-c3c[c]ccc3)cc12 + [H] (hydrogen atom)	4.878
C-H	COc1cccc2c[c]c(-c3ccccc3)cc12 + [H] (hydrogen atom)	4.874
C-H	COc1cccc2ccc(-c3[c]cccc3)cc12 + [H] (hydrogen atom)	4.869
C-O	C[O] (methoxy radical) + [c]1cccc2ccc(-c3ccccc3)cc12	4.454
C-H	[CH2]Oc1cccc2ccc(-c3ccccc3)cc12 + [H] (hydrogen atom)	4.245
C-O	[CH3] (methyl radical) + [O]c1cccc2ccc(-c3ccccc3)cc12	2.555

## COCCCC#N

bond	radicals formed	bond dissociation enthalpy (eV)
C-C	[CH2]CCOC + [C]#N	5.306
C-H	COC[CH]CC#N + [H] (hydrogen atom)	4.418
C-H	[CH2]OCCCC#N + [H] (hydrogen atom)	4.195
C-H	CO[CH]CCC#N + [H] (hydrogen atom)	4.139
C-H	COCC[CH]C#N + [H] (hydrogen atom)	4.064
C-C	[CH2]OC + [CH2]CC#N	3.860
C-O	C[O] (methoxy radical) + [CH2]CCC#N	3.779
C-C	[CH2]COC + [CH2]C#N	3.692
C-O	[CH3] (methyl radical) + N#CCCC[O]	3.673

## O=C(C=C(O)S)Cc1ccco1

bond	radicals formed	bond dissociation enthalpy (eV)
C-H	O=C(C=C(O)S)Cc1[c]cco1 + [H] (hydrogen atom)	5.207
C-H	O=C(C=C(O)S)Cc1cc[c]o1 + [H] (hydrogen atom)	5.205
C-H	O=C(C=C(O)S)Cc1c[c]co1 + [H] (hydrogen atom)	5.205
C-H	O=C([C]=C(O)S)Cc1ccco1 + [H] (hydrogen atom)	5.111
C-O	O=C(C=[C]S)Cc1ccco1 + [OH] (hydroxyl radical)	4.978
C-C	O=[C]Cc1ccco1 + [CH]=C(O)S	4.876
C-C	[CH2]C(=O)C=C(O)S + [c]1ccco1	4.572
O-H	[O]C(S)=CC(=O)Cc1ccco1 + [H] (hydrogen atom)	3.948
S-H	O=C(C=C(O)[S])Cc1ccco1 + [H] (hydrogen atom)	3.684
C-H	O=C([CH]c1ccco1)C=C(O)S + [H] (hydrogen atom)	3.374
C-C	O=[C]C=C(O)S + [CH2]c1ccco1	3.191

## C=CCCN=C(Cc1ccc([N+](=O)[O-])cc1)OC

bond	radicals formed	bond dissociation enthalpy (eV)
C-H	C=CCCN=C(Cc1c[c]c([N+](=O)[O-])cc1)OC + [H] (hydrogen atom)	5.002
C-H	C=CCCN=C(Cc1[c]cc([N+](=O)[O-])cc1)OC + [H] (hydrogen atom)	4.918
C-H	[CH]=CCCN=C(Cc1ccc([N+](=O)[O-])cc1)OC + [H] (hydrogen atom)	4.814
C-H	C=[C]CCN=C(Cc1ccc([N+](=O)[O-])cc1)OC + [H] (hydrogen atom)	4.658
C-C	[CH]=C (vinyl radical) + [CH2]CN=C(Cc1ccc([N+](=O)[O-])cc1)OC	4.403
C-H	[CH2]OC(Cc1ccc([N+](=O)[O-])cc1)=NCCC=C + [H] (hydrogen atom)	4.266
C-C	[CH2]C(=NCCC=C)OC + O=[N+]([O-])c1cc[c]cc1	4.219
C-O	C=CCCN=[C]Cc1ccc([N+](=O)[O-])cc1 + C[O] (methoxy radical)	4.158
C-H	C=CC[CH]N=C(Cc1ccc([N+](=O)[O-])cc1)OC + [H] (hydrogen atom)	3.819
C-H	C=C[CH]CN=C(Cc1ccc([N+](=O)[O-])cc1)OC + [H] (hydrogen atom)	3.750
C-H	C=CCCN=C([CH]c1ccc([N+](=O)[O-])cc1)OC + [H] (hydrogen atom)	3.704
C-N	[CH2]CC=C + COC(=[N])Cc1ccc([N+](=O)[O-])cc1	3.532
C-C	C=CCCN=[C]OC + [CH2]c1ccc([N+](=O)[O-])cc1	3.526
C-O	C=CCCN=C([O])Cc1ccc([N+](=O)[O-])cc1 + [CH3] (methyl radical)	3.081
C-C	[CH2]C=C (allyl radical) + [CH2]N=C(Cc1ccc([N+](=O)[O-])cc1)OC	2.822

## CC(C)c1ccc2c(C#N)c[nH]c2c1

bond	radicals formed	bond dissociation enthalpy (eV)
C-C	CC(C)c1ccc2[c]c[nH]c2c1 + [C]#N	6.213
C-H	CC(C)c1ccc2c(C#N)[c][nH]c2c1 + [H] (hydrogen atom)	5.230
C-H	CC(C)c1c[c]c2c(C#N)c[nH]c2c1 + [H] (hydrogen atom)	4.948
C-H	CC(C)c1[c]c2[nH]cc(C#N)c2cc1 + [H] (hydrogen atom)	4.927
C-H	CC(C)c1[c]cc2c(C#N)c[nH]c2c1 + [H] (hydrogen atom)	4.883
C-H	[CH2]C(C)c1ccc2c(C#N)c[nH]c2c1 + [H] (hydrogen atom)	4.405
C-C	C[CH]C (isopropyl radical) + N#Cc1c[nH]c2c[c]ccc12	4.392
N-H	CC(C)c1ccc2c(c1)[N]C=C2C#N + [H] (hydrogen atom)	3.989
C-H	C[C](C)c1ccc2c(C#N)c[nH]c2c1 + [H] (hydrogen atom)	3.747
C-C	[CH3] (methyl radical) + C[CH]c1ccc2c(C#N)c[nH]c2c1	3.292

## COC(C)C

bond	radicals formed	bond dissociation enthalpy (eV)
C-H	[CH2]C(C)OC + [H] (hydrogen atom)	4.457
C-H	[CH2]OC(C)C + [H] (hydrogen atom)	4.137
C-H	CO[C](C)C + [H] (hydrogen atom)	4.113
C-O	C[O] (methoxy radical) + C[CH]C (isopropyl radical)	3.728
C-C	C[CH]OC + [CH3] (methyl radical)	3.720
C-O	[CH3] (methyl radical) + CC(C)[O]	3.639